Tautomers, computed (isolated molecules, 298.15 K, ±0.016 to 0.04 eV)

tautomer A: tautomer B; ΔH (A to B) (eV); ΔG (A to B) (eV)
- Nc1n[nH]c(C(=O)F)n1: N=c1[nH]nc(C(=O)F)[nH]1; 0.579; 0.568
- Nc1n[nH]c(C(=O)F)n1: NC1=NC(C(=O)F)N=N1; 1.090; 1.070
- Nc1n[nH]c(C(=O)F)n1: Nc1nnc(C(=O)F)[nH]1; 0.250; 0.245
- Nc1n[nH]c(C(=O)F)n1: NC1=NC(=C(O)F)N=N1; 1.327; 1.341
- CC(=O)c1cccc(NCN)c1: C=C(O)c1cccc(NCN)c1; 0.556; 0.569
- CNC1COC1S(=O)(=O)Nc1cc(O)ccc1CO: CNC1COC1S(=O)(=O)NC1=CC(=O)CC=C1CO; 0.775; 0.730
- CNC1COC1S(=O)(=O)Nc1cc(O)ccc1CO: CNC1COC1S(=O)(=O)NC1=CC(=O)C=CC1CO; 0.844; 0.801
- CNC1COC1S(=O)(=O)Nc1cc(O)ccc1CO: CNC1COC1S(=O)(=O)N=C1C=C(O)CC=C1CO; 0.889; 0.849
- CNC1COC1S(=O)(=O)Nc1cc(O)ccc1CO: CNC1COC1S(=O)(=O)N=C1CC(=O)C=CC1CO; 1.092; 1.043
- Oc1cnccc1S: O=C1CNC=CC1=S; 0.883; 0.861
- Oc1cnccc1S: O=C1CN=CC=C1S; 0.656; 0.635
- Oc1cnccc1S: OC1C=NC=CC1=S; 1.240; 1.246
- Oc1cnccc1S: OC1=CN=CCC1=S; 0.878; 0.874
- O=CCNC(=O)C[SiH3]: OC=CNC(O)=C[SiH3]; 1.173; 1.155
- O=CCNC(=O)C[SiH3]: O=CCNC(O)=C[SiH3]; 0.934; 0.944
- O=CCNC(=O)C[SiH3]: OC=CN=C(O)C[SiH3]; 0.717; 0.751
- O=CCNC(=O)C[SiH3]: O=CCN=C(O)C[SiH3]; 0.651; 0.659
- CC#CCC(=O)C(O)F: CC#CCC(O)=C(O)F; 0.595; 0.598
- CC#CCC(=O)C(O)F: CC#CCC(O)C(=O)F; -0.378; -0.388
- CC#CCC(=O)C(O)F: CC#CC=C(O)C(O)F; 0.140; 0.144
- COC(=O)COCF: COC(O)=COCF; 1.149; 1.135
- NC(=O)C#CCC(N)=O: N=C(O)C#CCC(=N)O; 1.032; 1.079
- NC(=O)C#CCC(N)=O: N=C(O)C#CC=C(N)O; 1.090; 1.135
- NC(=O)C#CCC(N)=O: NC(=O)C#CC=C(N)O; 0.594; 0.607
- NC(=O)C#CCC(N)=O: N=C(O)C#CCC(N)=O; 0.503; 0.535